Distorted molecules: calculated positions (bohr) and forces (hartree/bohr, ±0.00018); atoms in the order of the SMILES, hydrogens last

**OCC[C@@H](F)CCl**

Energy above the relaxed shape: 0.0178 hartree

{"atoms": ["O", "C", "C", "C", "F", "C", "Cl", "H", "H", "H", "H", "H", "H", "H", "H"],
 "positions": [[-1.057, 3.628, -3.06], [0.595, 1.338, -3.212], [-0.36, -0.678, -1.313], [0.525, 0.091, 1.403], [-0.407, 2.38, 2.006], [-0.454, -1.817, 3.485], [1.178, -4.801, 2.96], [-0.879, 4.194, -1.261], [2.594, 1.737, -2.89], [0.255, 0.574, -5.027], [-2.421, -0.807, -1.384], [0.443, -2.432, -1.901], [2.583, 0.2, 1.584], [-0.039, -1.219, 5.341], [-2.443, -2.043, 3.03]],
 "forces": [[0.0335, -0.0157, 0.0302], [-0.0416, 0.0157, 0.0284], [0.0166, 0.0357, 0.016], [0.0031, -0.0577, 0.0014], [-0.014, 0.0289, 0.008], [0.0102, 0.0005, -0.0561], [-0.0096, 0.0125, 0.0046], [-0.0053, -0.009, -0.0355], [-0.0027, 0.0042, -0.0026], [0.0024, -0.0007, -0.0222], [0.0029, 0.0017, 0.0003], [0.0061, -0.0156, 0.0039], [-0.0014, -0.0009, -0.0067], [0.0012, 0.0069, 0.0186], [-0.0012, -0.0066, 0.0118]]}

Bond to hydrogen, length, relaxed length, force on H away from its neighbour:
O1–H8 1.894 1.813 -0.0369
C2–H9 2.064 2.071 -0.0022
C2–H10 1.998 2.056 0.0200
C3–H11 2.066 2.063 -0.0030
C3–H12 2.017 2.062 0.0149
C4–H13 2.069 2.062 -0.0020
C6–H14 1.994 2.051 0.0196
C6–H15 2.053 2.053 -0.0007

**N#CCC(=O)Cc1ccc(C(F)(F)F)cc1**

Energy above the relaxed shape: 0.3546 hartree

{"atoms": ["N", "C", "C", "C", "O", "C", "C", "C", "C", "C", "C", "F", "F", "F", "C", "C", "H", "H", "H", "H", "H", "H", "H", "H"],
 "positions": [[2.992, -4.937, -4.717], [4.336, -3.193, -3.67], [5.109, -1.245, -1.78], [5.203, -1.89, 1.068], [6.511, -0.956, 2.654], [2.576, -2.717, 2.21], [0.24, -1.028, 1.416], [-1.426, -1.512, -0.228], [-3.537, -0.025, -1.165], [-3.768, 2.154, 0.201], [-5.894, 3.798, -0.795], [-7.134, 4.852, 1.451], [-7.76, 2.924, -2.017], [-4.849, 6.03, -1.32], [-2.01, 2.96, 2.273], [0.035, 1.424, 2.487], [7.357, -0.797, -2.639], [4.061, 0.606, -2.424], [2.135, -4.83, 1.088], [2.753, -3.021, 3.592], [-0.959, -3.472, -1.439], [-4.831, -0.814, -2.651], [-2.312, 5.053, 2.899], [1.692, 1.63, 3.879]],
 "forces": [[0.107, 0.1303, 0.0723], [-0.118, -0.126, -0.0436], [0.0819, 0.0284, -0.0743], [-0.0927, 0.0335, 0.016], [0.0454, 0.0017, -0.0107], [-0.1007, 0.0557, -0.6907], [0.0911, 0.0399, 0.0817], [-0.0713, -0.1217, -0.1598], [0.0364, -0.0271, 0.033], [-0.0213, 0.0014, -0.0141], [0.0173, 0.0671, 0.1501], [-0.006, -0.0339, -0.0012], [-0.0007, -0.0091, -0.0448], [0.0063, 0.0047, -0.0685], [-0.0366, 0.0355, -0.0571], [0.0488, -0.0073, 0.0674], [-0.06, -0.0076, 0.0343], [0.0157, -0.035, 0.0278], [0.0086, 0.0568, 0.0341], [0.0728, -0.1225, 0.6173], [-0.0214, 0.0487, 0.0325], [0.0172, 0.0167, 0.019], [0.0116, -0.0487, -0.003], [-0.0312, 0.0186, -0.0177]]}

Bond to hydrogen, length, relaxed length, force on H away from its neighbour:
C3–H17 2.448 2.054 -0.0685
C3–H18 2.222 2.064 -0.0446
C6–H19 2.433 2.061 -0.0666
C6–H20 1.426 2.055 0.6334
C8–H21 2.351 2.045 -0.0616
C9–H22 2.123 2.039 -0.0300
C15–H23 2.205 2.042 -0.0487
C16–H24 2.174 2.045 -0.0334

**COC(=O)CNC(=O)CCCO**

Energy above the relaxed shape: 0.0587 hartree

{"atoms": ["C", "O", "C", "O", "C", "N", "C", "O", "C", "C", "C", "O", "H", "H", "H", "H", "H", "H", "H", "H", "H", "H", "H", "H", "H"],
 "positions": [[-1.811, 4.192, -5.856], [-3.134, 1.991, -4.841], [-2.321, 1.513, -2.507], [-1.088, 3.058, -1.387], [-3.789, -0.713, -1.52], [-2.897, -1.486, 1.085], [-0.582, -2.534, 1.146], [0.573, -3.219, -0.604], [0.576, -2.692, 3.793], [2.42, -0.275, 4.241], [4.423, -0.125, 2.242], [5.425, -2.505, 1.404], [-2.362, 5.925, -4.869], [0.166, 4.069, -5.943], [-2.415, 4.24, -7.912], [-3.561, -2.221, -2.748], [-5.765, -0.436, -1.378], [-3.619, -0.356, 2.406], [-0.938, -2.62, 5.21], [1.515, -4.34, 3.891], [1.505, 1.453, 4.434], [3.397, -0.73, 6.119], [3.452, 0.816, 0.414], [5.907, 1.048, 2.803], [4.378, -3.345, 0.407]],
 "forces": [[-0.0478, 0.0059, -0.0438], [0.0277, 0.0096, -0.0181], [-0.0371, 0.0274, 0.0027], [0.0142, -0.0175, 0.0158], [0.0305, -0.0036, 0.0587], [-0.0325, 0.0131, -0.0642], [-0.012, 0.0257, 0.1064], [0.0338, -0.028, -0.083], [-0.0363, 0.0922, -0.0046], [0.0214, -0.0827, 0.0308], [-0.0485, -0.0094, -0.0808], [0.0751, 0.0594, 0.0788], [-0.0003, -0.0075, -0.0026], [0.0265, -0.0115, 0.0115], [0.0009, 0.0028, 0.0275], [0.0086, -0.0306, -0.0229], [-0.018, 0.0159, -0.0019], [0.0081, -0.0012, 0.0147], [0.0055, -0.0021, -0.0011], [0.0385, -0.0542, 0.0077], [-0.0224, 0.0282, 0.0012], [-0.0143, 0.0082, -0.0222], [0.0226, -0.0146, 0.0394], [0.0262, 0.0141, 0.0073], [-0.0705, -0.0395, -0.0574]]}

Bond to hydrogen, length, relaxed length, force on H away from its neighbour:
C1–H13 2.069 2.053 -0.0074
C1–H14 1.983 2.053 0.0266
C1–H15 2.143 2.046 -0.0266
C5–H16 1.958 2.054 0.0389
C5–H17 2.000 2.057 0.0198
N6–H18 1.882 1.898 0.0065
C9–H19 2.075 2.060 -0.0048
C9–H20 1.899 2.056 0.0665
C10–H21 1.965 2.065 0.0354
C10–H22 2.165 2.061 -0.0274
C11–H23 2.274 2.064 -0.0474
C11–H24 1.973 2.057 0.0302
O12–H25 1.672 1.823 0.0982

**CC(=O)OC1=C[C@@H](S(C)(=O)=O)C1**

Energy above the relaxed shape: 0.0541 hartree

{"atoms": ["C", "C", "O", "O", "C", "C", "C", "S", "C", "O", "O", "C", "H", "H", "H", "H", "H", "H", "H", "H", "H", "H"],
 "positions": [[1.487, -3.239, 7.273], [0.29, -1.669, 5.115], [-0.772, 0.279, 5.39], [0.649, -2.812, 2.847], [-0.134, -1.722, 0.574], [-1.351, 0.529, 0.036], [-1.255, 0.148, -2.62], [0.681, 1.931, -4.634], [-0.754, 4.952, -4.228], [3.072, 2.173, -3.297], [0.494, 0.958, -7.27], [0.115, -2.507, -1.949], [1.134, -2.358, 8.936], [3.424, -3.376, 6.836], [0.519, -4.995, 7.011], [-2.124, 2.164, 1.225], [-2.987, -0.265, -3.577], [-0.913, 5.555, -2.392], [0.125, 6.188, -5.667], [-2.72, 4.817, -5.101], [-0.892, -4.331, -2.295], [2.001, -2.826, -2.522]],
 "forces": [[-0.0233, -0.0003, -0.0801], [0.017, -0.0075, 0.0181], [-0.0138, 0.0203, -0.0009], [0.0017, -0.0159, -0.0342], [-0.0303, 0.0808, 0.0848], [0.0055, 0.0177, 0.0856], [0.0063, -0.0634, -0.0466], [0.018, 0.0044, -0.0103], [-0.0356, -0.0151, -0.0989], [-0.0087, -0.0072, -0.0214], [0.0025, 0.0254, 0.0592], [-0.0104, -0.0426, -0.0398], [-0.0107, 0.023, 0.0495], [0.0235, -0.0077, -0.0005], [0.0024, -0.0174, 0.0107], [0.0146, -0.0307, -0.0204], [-0.0141, 0.0038, -0.0093], [0.0083, 0.0134, 0.0423], [0.0064, 0.0, 0.0192], [0.0194, -0.0037, 0.0158], [-0.0013, 0.018, -0.0083], [0.0227, 0.0047, -0.0147]]}

Bond to hydrogen, length, relaxed length, force on H away from its neighbour:
C1–H13 1.915 2.047 0.0555
C1–H14 1.990 2.056 0.0235
C1–H15 2.022 2.055 0.0126
C6–H16 2.164 2.032 -0.0396
C7–H17 2.021 2.058 0.0157
C9–H18 1.939 2.053 0.0435
C9–H19 2.091 2.055 -0.0105
C9–H20 2.155 2.054 -0.0239
C12–H21 2.112 2.055 -0.0136
C12–H22 1.997 2.056 0.0249

**CP(C)[C@@](O)(C#N)CCO**

Energy above the relaxed shape: 0.0134 hartree

{"atoms": ["C", "P", "C", "C", "O", "C", "N", "C", "C", "O", "H", "H", "H", "H", "H", "H", "H", "H", "H", "H", "H", "H"],
 "positions": [[-1.221, -1.564, 4.292], [-2.929, -0.302, 1.654], [-3.434, 2.937, 2.797], [-0.313, 0.384, -0.663], [-1.293, 1.966, -2.525], [1.925, 1.562, 0.606], [3.465, 2.531, 1.758], [0.619, -2.162, -1.816], [2.898, -1.899, -3.532], [2.264, -0.078, -5.58], [0.376, -0.339, 4.887], [-2.47, -1.721, 5.839], [-0.501, -3.366, 3.915], [-4.813, 2.971, 4.333], [-4.094, 4.045, 1.158], [-1.639, 3.838, 3.413], [-0.265, 1.905, -3.99], [-0.993, -2.81, -2.954], [1.063, -3.412, -0.4], [4.466, -1.178, -2.468], [3.369, -3.681, -4.348], [3.819, 0.312, -6.344]],
 "forces": [[0.0266, 0.0296, 0.0033], [-0.01, 0.0119, -0.0115], [0.0112, 0.0105, -0.0097], [0.0268, -0.0157, -0.0019], [-0.022, 0.0099, 0.0165], [-0.0465, -0.015, -0.0209], [0.0349, 0.0177, 0.0218], [-0.0219, 0.0404, -0.0429], [-0.0209, 0.0272, -0.0111], [-0.0079, -0.0245, 0.0293], [-0.0088, -0.0056, -0.0035], [-0.0169, -0.0017, 0.0179], [0.0101, -0.0292, -0.0067], [0.0012, 0.0002, -0.004], [-0.0025, -0.0038, 0.0095], [-0.0103, -0.0076, 0.0002], [0.014, -0.0046, -0.0126], [0.0042, -0.0046, 0.0058], [0.008, -0.0337, 0.0345], [0.0109, 0.0043, 0.004], [0.0036, -0.0131, -0.0069], [0.0161, 0.0072, -0.0116]]}

Bond to hydrogen, length, relaxed length, force on H away from its neighbour:
C1–H11 2.099 2.060 -0.0110
C1–H12 1.994 2.060 0.0246
C1–H13 1.977 2.058 0.0316
C3–H14 2.064 2.058 -0.0038
C3–H15 2.086 2.055 -0.0087
C3–H16 2.101 2.061 -0.0120
O5–H17 1.791 1.827 0.0185
C8–H18 2.077 2.060 -0.0050
C8–H19 1.940 2.063 0.0487
C9–H20 2.027 2.063 0.0121
C9–H21 2.016 2.060 0.0152
O10–H22 1.776 1.811 0.0207

**CO/C(CCO)=N\CC1CCC1**

Energy above the relaxed shape: 0.2950 hartree

{"atoms": ["C", "O", "C", "C", "C", "O", "N", "C", "C", "C", "C", "C", "H", "H", "H", "H", "H", "H", "H", "H", "H", "H", "H", "H", "H", "H", "H", "H", "H"],
 "positions": [[-0.652, -7.146, -0.576], [0.523, -4.791, -0.177], [-1.054, -2.766, -0.092], [-3.471, -3.148, -0.844], [-5.361, -0.598, -0.317], [-4.338, 1.28, -2.332], [0.095, -0.827, 0.242], [2.544, 0.143, 0.839], [3.386, 2.436, 0.956], [2.921, 4.352, -1.355], [2.05, 6.398, 0.464], [1.83, 4.61, 2.622], [-1.429, -7.972, 1.094], [1.406, -8.512, -0.648], [-1.113, -7.249, -2.339], [-4.272, -4.266, 0.532], [-3.802, -3.892, -2.791], [-6.884, -1.12, -0.661], [-5.029, 0.033, 1.556], [-2.557, 1.537, -1.605], [3.905, -1.002, -0.96], [3.167, -1.042, 2.392], [5.412, 2.754, 0.934], [1.062, 3.664, -2.423], [4.409, 4.501, -2.917], [3.914, 7.507, 0.799], [0.802, 7.8, 0.277], [2.861, 4.817, 4.454], [0.1, 3.704, 2.643]],
 "forces": [[0.1542, -0.0439, 0.0884], [-0.0054, -0.0269, 0.0127], [0.1169, -0.0283, -0.0078], [-0.1364, 0.0528, -0.0227], [0.3247, 0.0607, -0.0241], [0.007, -0.0185, 0.0615], [-0.0166, 0.1571, 0.0176], [0.0056, -0.2742, -0.0614], [0.0284, 0.2431, -0.024], [-0.0704, -0.0397, -0.0504], [0.1291, -0.0007, 0.0222], [0.0642, -0.0462, 0.0035], [-0.0268, 0.0009, -0.001], [-0.0571, 0.0307, 0.0005], [-0.0571, -0.0161, -0.0981], [-0.023, -0.0459, 0.0231], [0.0051, 0.0081, 0.0181], [-0.256, -0.0729, -0.0622], [0.0017, 0.0092, 0.0139], [-0.0391, -0.0083, -0.0175], [-0.0286, 0.0281, 0.0439], [0.0065, -0.0012, 0.0119], [0.004, -0.0175, 0.0257], [0.0375, 0.0089, 0.0157], [-0.0175, 0.0068, 0.0287], [-0.026, -0.0102, 0.0007], [-0.0594, 0.0438, -0.0228], [-0.0221, 0.0097, -0.0128], [-0.0433, -0.0091, 0.0166]]}

Bond to hydrogen, length, relaxed length, force on H away from its neighbour:
C1–H13 2.019 2.058 0.0091
C1–H14 2.471 2.049 -0.0645
C1–H15 1.825 2.059 0.1101
C4–H16 1.945 2.063 0.0522
C4–H17 2.110 2.066 -0.0204
C5–H18 1.646 2.058 0.2729
C5–H19 2.004 2.067 0.0162
O6–H20 1.941 1.828 -0.0435
C8–H21 2.530 2.068 -0.0593
C8–H22 2.050 2.067 0.0117
C9–H23 2.051 2.065 0.0010
C10–H24 2.252 2.058 -0.0411
C10–H25 2.162 2.056 -0.0323
C11–H26 2.195 2.057 -0.0271
C11–H27 1.886 2.056 0.0741
C12–H28 2.112 2.056 -0.0209
C12–H29 1.953 2.058 0.0428

**CC[C@@H]1NC(=O)[C@H]1C(F)(F)F**

Energy above the relaxed shape: 0.0058 hartree

{"atoms": ["C", "C", "C", "N", "C", "O", "C", "C", "F", "F", "F", "H", "H", "H", "H", "H", "H", "H", "H"],
 "positions": [[0.412, 2.198, -3.817], [-1.768, 1.449, -2.096], [-1.054, -0.715, -0.373], [-2.958, -1.418, 1.519], [-1.488, -0.964, 3.586], [-1.808, -1.185, 5.817], [0.709, -0.065, 1.873], [3.094, -1.58, 2.078], [2.639, -4.065, 1.946], [4.295, -1.135, 4.242], [4.693, -1.021, 0.191], [0.995, 0.616, -4.999], [2.052, 2.797, -2.724], [-0.128, 3.75, -5.053], [-3.562, 0.825, -3.341], [-2.372, 3.047, -0.937], [-0.383, -2.336, -1.459], [-4.689, -2.188, 1.367], [1.155, 1.932, 2.067]],
 "forces": [[-0.0017, -0.0001, -0.0011], [-0.035, -0.0122, -0.0248], [-0.002, -0.0014, -0.0012], [0.0005, 0.0003, -0.0004], [-0.0004, -0.0002, 0.0009], [0.0003, 0.0002, -0.0008], [0.0, 0.0008, 0.0006], [0.0002, -0.0008, -0.0003], [-0.0001, 0.0002, 0.0001], [0.0, 0.0002, 0.0002], [0.0001, 0.0002, -0.0003], [0.0001, -0.0001, 0.0], [-0.0003, -0.0002, 0.0004], [0.0002, -0.0002, 0.0002], [0.0396, 0.0139, 0.0279], [-0.0014, -0.0008, -0.0013], [0.0, 0.0001, 0.0001], [-0.0001, 0.0, -0.0001], [0.0, 0.0, 0.0001]]}

Bond to hydrogen, length, relaxed length, force on H away from its neighbour:
C1–H12 2.059 2.059 0.0001
C1–H13 2.060 2.060 -0.0001
C1–H14 2.056 2.056 -0.0003
C2–H15 2.271 2.064 -0.0504
C2–H16 2.064 2.064 -0.0009
C3–H17 2.063 2.063 -0.0001
N4–H18 1.901 1.901 0.0001
C7–H19 2.055 2.055 0.0000